Computed electron affinities of radicals (gas phase, 298.15 K, ±0.02 eV)

radical             anion                electron affinity (eV)
CN=C(C[O])C(F)(F)F  CN=C(C[O-])C(F)(F)F  2.664